Computed positions (Å), relaxed molecules. Atoms in the order of the SMILES, hydrogens last

## C#Cc1cccc(CCC=C)c1

Bonds of each atom but hydrogen, with their lengths:
C1: C2 1.207, H13 1.061
C2: C1 1.207, C3 1.432
C3: C2 1.432, C4 1.398, C12 1.398
C4: C3 1.398, C5 1.387, H14 1.080
C5: C4 1.387, C6 1.391, H15 1.081
C6: C5 1.391, C7 1.394, H16 1.083
C7: C6 1.394, C8 1.504, C12 1.392
C8: C7 1.504, C9 1.534, H17 1.091, H18 1.092
C9: C8 1.534, C10 1.495, H19 1.093, H20 1.092
C10: C9 1.495, C11 1.331, H21 1.086
C11: C10 1.331, H22 1.080, H23 1.082
C12: C3 1.398, C7 1.392, H24 1.082

Positions:
C1 -2.849 -3.508 1.615
C2 -1.832 -2.887 1.425
C3 -0.624 -2.151 1.200
C4 0.619 -2.772 1.352
C5 1.781 -2.046 1.135
C6 1.713 -0.707 0.766
C7 0.482 -0.072 0.611
C8 0.405 1.362 0.165
C9 0.354 1.485 -1.363
C10 0.304 2.912 -1.807
C11 -0.706 3.457 -2.482
C12 -0.681 -0.804 0.830
H13 -3.743 -4.054 1.784
H14 0.661 -3.811 1.644
H15 2.743 -2.524 1.258
H16 2.625 -0.146 0.604
H17 -0.482 1.836 0.588
H18 1.272 1.910 0.541
H19 1.239 0.996 -1.779
H20 -0.517 0.947 -1.743
H21 1.150 3.534 -1.529
H22 -0.699 4.499 -2.766
H23 -1.567 2.869 -2.772
H24 -1.647 -0.330 0.720

## C[S@@](=O)[C@@H](O)/C=C\CCO

Bonds of each atom but hydrogen, with their lengths:
C1: S2 1.792, H11 1.089, H12 1.086, H13 1.088
S2: C1 1.792, O3 1.494, C4 1.859
O3: S2 1.494
C4: S2 1.859, O5 1.408, C6 1.484, H14 1.087
O5: C4 1.408, H15 0.962
C6: C4 1.484, C7 1.337, H16 1.087
C7: C6 1.337, C8 1.499, H17 1.085
C8: C7 1.499, C9 1.533, H18 1.092, H19 1.091
C9: C8 1.533, O10 1.408, H20 1.090, H21 1.093
O10: C9 1.408, H22 0.974

Positions:
C1 2.454 1.321 0.835
S2 0.785 1.343 1.486
O3 -0.032 2.178 0.554
C4 0.444 -0.448 1.124
O5 1.151 -1.182 2.096
C6 -1.028 -0.635 1.130
C7 -1.763 -0.953 0.060
C8 -1.263 -1.225 -1.327
C9 -1.047 0.043 -2.161
O10 0.106 0.750 -1.769
H11 2.390 1.117 -0.233
H12 2.889 2.300 1.014
H13 3.015 0.550 1.358
H14 0.884 -0.663 0.154
H15 0.624 -1.213 2.900
H16 -1.528 -0.441 2.075
H17 -2.838 -0.998 0.199
H18 -0.316 -1.768 -1.302
H19 -1.986 -1.860 -1.841
H20 -0.901 -0.249 -3.201
H21 -1.935 0.678 -2.114
H22 -0.106 1.357 -1.037

## CC(=O)NC(=S)NOC(C)=O

Bonds of each atom but hydrogen, with their lengths:
C1: C2 1.504, H12 1.085, H13 1.090, H14 1.087
C2: C1 1.504, O3 1.217, N4 1.376
O3: C2 1.217
N4: C2 1.376, C5 1.395, H15 1.007
C5: N4 1.395, S6 1.644, N7 1.346
S6: C5 1.644
N7: C5 1.346, O8 1.376, H16 1.016
O8: N7 1.376, C9 1.390
C9: O8 1.390, C10 1.491, O11 1.193
C10: C9 1.491, H17 1.088, H18 1.087, H19 1.083
O11: C9 1.193

Positions:
C1 -1.917 -2.071 2.453
C2 -1.284 -0.958 1.664
O3 -0.969 0.104 2.168
N4 -1.125 -1.232 0.325
C5 -0.557 -0.432 -0.666
S6 -0.269 -1.050 -2.162
N7 -0.335 0.836 -0.272
O8 0.370 1.650 -1.129
C9 1.737 1.399 -1.102
C10 2.388 2.163 -2.205
O11 2.244 0.674 -0.302
H12 -1.588 -1.996 3.484
H13 -2.999 -1.942 2.426
H14 -1.675 -3.052 2.053
H15 -1.347 -2.155 -0.010
H16 -0.278 1.049 0.720
H17 2.141 1.671 -3.144
H18 2.003 3.179 -2.244
H19 3.461 2.162 -2.056

## C=C[C@@H](S/C=C/[SiH3])C(C)=O

Bonds of each atom but hydrogen, with their lengths:
C1: C2 1.332, H11 1.082, H12 1.080
C2: C1 1.332, C3 1.491, H13 1.082
C3: C2 1.491, S4 1.833, C8 1.524, H14 1.091
S4: C3 1.833, C5 1.752
C5: S4 1.752, C6 1.340, H15 1.086
C6: C5 1.340, Si7 1.851, H16 1.086
Si7: C6 1.851, H17 1.477, H18 1.475, H19 1.477
C8: C3 1.524, C9 1.503, O10 1.211
C9: C8 1.503, H20 1.085, H21 1.091, H22 1.089
O10: C8 1.211

Positions:
C1 0.911 1.008 3.054
C2 0.398 0.427 1.971
C3 -0.287 1.190 0.889
S4 0.673 1.230 -0.672
C5 0.743 -0.473 -1.077
C6 1.593 -0.969 -1.987
Si7 1.574 -2.765 -2.433
C8 -1.667 0.644 0.542
C9 -2.665 1.636 0.013
O10 -1.918 -0.533 0.675
H11 0.858 2.079 3.200
H12 1.401 0.426 3.821
H13 0.453 -0.646 1.842
H14 -0.366 2.246 1.151
H15 0.016 -1.100 -0.570
H16 2.297 -0.290 -2.460
H17 1.239 -2.957 -3.859
H18 0.563 -3.436 -1.594
H19 2.898 -3.377 -2.198
H20 -3.520 1.115 -0.405
H21 -2.994 2.272 0.836
H22 -2.204 2.276 -0.738

## C[C@@H](O[N+](=O)[O-])c1ccc([N+](=O)[O-])cc1

Bonds of each atom but hydrogen, with their lengths:
C1: C2 1.516, H16 1.087, H17 1.089, H18 1.088
C2: C1 1.516, O3 1.445, C7 1.507, H19 1.088
O3: C2 1.445, N4 1.412
N4: O3 1.412, O5 1.205, O6 1.197
O5: N4 1.205
O6: N4 1.197
C7: C2 1.507, C8 1.393, C15 1.393
C8: C7 1.393, C9 1.387, H20 1.082
C9: C8 1.387, C10 1.387, H21 1.078
C10: C9 1.387, N11 1.469, C14 1.385
N11: C10 1.469, O12 1.222, O13 1.221
O12: N11 1.222
O13: N11 1.221
C14: C10 1.385, C15 1.388, H22 1.079
C15: C7 1.393, C14 1.388, H23 1.082

Positions:
C1 2.807 -0.395 0.092
C2 1.520 -0.722 0.823
O3 1.655 -0.032 2.085
N4 0.677 -0.395 3.036
O5 -0.054 -1.312 2.761
O6 0.720 0.283 4.021
C7 0.299 -0.252 0.076
C8 -0.415 -1.153 -0.711
C9 -1.511 -0.732 -1.449
C10 -1.882 0.602 -1.372
N11 -3.049 1.056 -2.141
O12 -3.372 2.230 -2.037
O13 -3.623 0.233 -2.837
C14 -1.197 1.519 -0.593
C15 -0.095 1.083 0.129
H16 3.666 -0.748 0.657
H17 2.893 0.680 -0.060
H18 2.795 -0.881 -0.881
H19 1.446 -1.790 1.017
H20 -0.120 -2.194 -0.739
H21 -2.081 -1.411 -2.062
H22 -1.529 2.545 -0.560
H23 0.452 1.782 0.748

## Cc1ccc(/C=C/C=N\C=O)cc1

Bonds of each atom but hydrogen, with their lengths:
C1: C2 1.501, H14 1.089, H15 1.090, H16 1.089
C2: C1 1.501, C3 1.397, C13 1.393
C3: C2 1.397, C4 1.386, H17 1.082
C4: C3 1.386, C5 1.399, H18 1.081
C5: C4 1.399, C6 1.458, C12 1.397
C6: C5 1.458, C7 1.346, H19 1.087
C7: C6 1.346, C8 1.451, H20 1.083
C8: C7 1.451, N9 1.279, H21 1.088
N9: C8 1.279, C10 1.393
C10: N9 1.393, O11 1.207, H22 1.100
O11: C10 1.207
C12: C5 1.397, C13 1.388, H23 1.082
C13: C2 1.393, C12 1.388, H24 1.083

Positions:
C1 0.420 3.894 1.971
C2 0.360 2.483 1.463
C3 -0.213 2.188 0.224
C4 -0.248 0.891 -0.263
C5 0.294 -0.163 0.481
C6 0.283 -1.547 0.022
C7 -0.272 -2.024 -1.108
C8 -0.175 -3.437 -1.423
N9 -0.671 -4.040 -2.436
C10 -1.337 -3.346 -3.444
O11 -0.830 -2.538 -4.184
C12 0.869 0.132 1.720
C13 0.900 1.433 2.203
H14 0.337 3.922 3.056
H15 1.365 4.363 1.698
H16 -0.384 4.496 1.550
H17 -0.639 2.989 -0.366
H18 -0.695 0.701 -1.229
H19 0.785 -2.258 0.673
H20 -0.781 -1.378 -1.812
H21 0.369 -4.051 -0.708
H22 -2.378 -3.679 -3.564
H23 1.293 -0.671 2.309
H24 1.347 1.635 3.168